Conformers of COC(=O)ON[C@H]1CC[C@H]1CCC1CCCCC1 (computed, gas phase, atoms numbered as in the SMILES, hydrogens last, ±0.1 kcal/mol)

| conformer | shape | ΔE (kcal/mol) |
| --- | --- | --- |
| 1 | C1-O2-C3-O4 1°; O2-C3-O5-N6 -178°; C3-O5-N6-C7 91°; O5-N6-C7-C8 77°; C9-C10-C11-C12 -68°; C12 on C13 equatorial; hydrogen bond N6-H···O4 2.10 Å | 0.00 |
| 2 | C1-O2-C3-O4 1°; O2-C3-O5-N6 -177°; C3-O5-N6-C7 -115°; O5-N6-C7-C8 82°; C9-C10-C11-C12 -68°; C12 on C13 equatorial | 1.90 |
| 3 | C1-O2-C3-O4 0°; O2-C3-O5-N6 -178°; C3-O5-N6-C7 -115°; O5-N6-C7-C8 80°; C9-C10-C11-C12 172°; C12 on C13 equatorial | 2.15 |
| 4 | C1-O2-C3-O4 0°; O2-C3-O5-N6 2°; C3-O5-N6-C7 -118°; O5-N6-C7-C8 81°; C9-C10-C11-C12 -173°; C12 on C13 equatorial | 3.75 |
| 5 | C1-O2-C3-O4 -1°; O2-C3-O5-N6 174°; C3-O5-N6-C7 91°; O5-N6-C7-C8 63°; C9-C10-C11-C12 -70°; C12 on C13 axial | 4.52 |